Distorted molecules, calculated positions (nm) and forces (kJ/mol/nm, ±9). Atoms in the order of the SMILES, hydrogens last

N=C(Cc1ccc(C(F)(F)F)cc1)OCC(F)F:

Energy above the relaxed shape: 245.6 kJ/mol

atom x y z Fx Fy Fz
N1 0.1225 -0.1288 -0.0373 -1252 -4221 -188
C2 0.1609 -0.0159 -0.0581 3812 717 467
C3 0.0952 0.1104 -0.0382 551 3729 -1190
C4 -0.0523 0.0977 -0.0156 1198 463 2316
C5 -0.1481 0.0925 -0.1191 2756 -112 1201
C6 -0.2735 0.0713 -0.0966 -5282 115 3684
C7 -0.3229 0.0667 0.0501 -1507 -726 -7018
C8 -0.4660 0.0427 0.0776 -1243 -407 -3719
F9 -0.5484 0.1017 -0.0159 743 879 126
F10 -0.5057 -0.0843 0.0599 752 -803 973
F11 -0.5018 0.0871 0.1904 -762 503 2758
C12 -0.2345 0.0667 0.1412 4845 765 5891
C13 -0.0890 0.0899 0.1169 -2650 -703 353
O14 0.2931 -0.0034 -0.0780 1862 2293 -31
C15 0.3852 -0.1148 -0.0935 -1229 1382 601
C16 0.4186 -0.1793 0.0428 -1174 2575 -1905
F17 0.4844 -0.0890 0.1207 -104 -409 -26
F18 0.4926 -0.2816 0.0171 2268 -2207 -163
H19 0.0249 -0.1288 -0.0352 -1922 -425 593
H20 0.1158 0.1721 -0.1305 -292 -475 636
H21 0.1540 0.1736 0.0409 -1256 -1401 -1004
H22 -0.1132 0.1001 -0.2142 892 265 -2593
H23 -0.3519 0.0743 -0.1706 168 -194 -236
H24 -0.2659 0.0582 0.2501 425 103 -1388
H25 -0.0240 0.0953 0.2079 -393 -57 -1330
H26 0.4766 -0.0694 -0.1368 -647 -487 91
H27 0.3255 -0.1775 -0.1578 730 -1023 -201
H28 0.3300 -0.2136 0.0859 -1293 -141 1303

C/N=C(/C)[Si](C)(C)C:

Energy above the relaxed shape: 342.3 kJ/mol

atom x y z Fx Fy Fz
C1 0.0495 -0.0482 0.2450 6520 -8763 1839
N2 0.1367 -0.1101 0.1371 -1858 125 -1008
C3 0.0933 -0.0920 0.0162 387 1121 219
C4 0.1693 -0.1515 -0.1009 2810 2052 3417
Si5 -0.0351 0.0421 -0.0345 -2379 -55 380
C6 -0.0393 0.0463 -0.2172 1476 822 -3471
C7 -0.0092 0.2204 0.0271 10341 -8948 1694
C8 -0.2188 -0.0123 0.0153 552 -1960 456
H9 0.1291 -0.0141 0.3014 594 2052 1662
H10 0.0234 -0.1492 0.3067 -6 2308 -1213
H11 -0.0282 -0.0032 0.2175 -5710 4027 -1860
H12 0.2173 -0.0708 -0.1575 -64 -302 -8
H13 0.1123 -0.2073 -0.1592 -2638 -2173 -2682
H14 0.2444 -0.2172 -0.0562 203 141 -202
H15 -0.0566 -0.0538 -0.2637 75 593 432
H16 0.0615 0.0837 -0.2690 -1640 -840 1261
H17 -0.1111 0.1159 -0.2706 348 -689 1082
H18 -0.0656 0.2787 -0.0090 -7512 7858 -4529
H19 0.0030 0.2161 0.1282 -319 393 2788
H20 0.1025 0.2396 -0.0057 -1990 46 234
H21 -0.2392 -0.1239 -0.0214 530 2138 757
H22 -0.2254 -0.0162 0.1318 -376 273 -2028
H23 -0.2977 0.0485 -0.0357 654 -215 781

CC/C=C\CB(O)O:

Energy above the relaxed shape: 86.8 kJ/mol

atom x y z Fx Fy Fz
C1 -0.0362 -0.2810 -0.0122 2454 2295 -1145
C2 -0.0718 -0.1296 0.0090 -1006 -1319 -285
C3 -0.0310 -0.0528 -0.1080 -532 1149 -4135
C4 0.0508 0.0543 -0.1189 -291 -458 252
C5 0.1237 0.1123 -0.0071 -865 131 3748
B6 0.0333 0.2099 0.0964 695 -1977 -3467
O7 0.0919 0.2883 0.1853 1927 -613 -15
O8 -0.0984 0.2159 0.0730 -1550 298 409
H9 0.0748 -0.2803 -0.0343 -902 -298 617
H10 -0.0746 -0.3219 -0.1040 -755 -46 -107
H11 -0.0568 -0.3379 0.0724 -396 -1087 1204
H12 -0.1833 -0.1243 0.0134 695 165 398
H13 -0.0263 -0.0853 0.0977 -203 -404 153
H14 -0.0776 -0.0781 -0.2142 647 76 2352
H15 0.0637 0.1070 -0.2119 -178 -272 -441
H16 0.1545 0.0317 0.0640 108 406 -493
H17 0.2100 0.1701 -0.0257 1012 374 -725
H18 0.0269 0.3362 0.2290 -1519 1476 1376
H19 -0.1367 0.1616 0.0025 660 104 305

N[C@H]1C=CCC[C@@H]1C(F)(F)F:

Energy above the relaxed shape: 1021.6 kJ/mol

atom x y z Fx Fy Fz
N1 -0.0168 -0.2204 -0.0914 8838 5955 -5159
C2 0.0305 -0.0958 -0.0100 -7153 -6863 3252
C3 0.1598 -0.0746 -0.0256 8341 6715 -1752
C4 0.2033 0.0653 -0.0264 4551 -7949 -2498
C5 0.1169 0.1650 -0.0113 -6103 10597 1423
C6 -0.0332 0.1361 0.0799 24266 -20589 -512
C7 -0.0642 0.0194 -0.0155 -1932 -2851 6635
C8 -0.2027 -0.0295 0.0435 3336 2955 -2460
F9 -0.1895 -0.0520 0.1626 1649 -2213 8021
F10 -0.2879 0.0658 0.0410 -2572 4741 -1116
F11 -0.2650 -0.1236 -0.0061 -2107 -5666 -3605
H12 -0.0916 -0.2677 -0.0827 -6692 -3172 1531
H13 -0.0012 -0.1983 -0.2025 -591 -772 3507
H14 0.0251 -0.1584 0.0947 -336 1763 -1369
H15 0.2428 -0.1409 -0.0463 -675 -620 193
H16 0.3139 0.0840 -0.0685 -2413 -298 1391
H17 0.0781 0.2366 -0.1005 884 -2196 850
H18 0.1526 0.2614 0.0443 325 -1770 -349
H19 -0.0878 0.1883 0.0659 -19535 20378 -3737
H20 0.0301 0.1103 0.1626 -1445 -168 1117
H21 -0.0950 0.0248 -0.1077 -636 2024 -5363